**Tautomers, calculated (gas phase, 298.15 K, from a machine-learned potential, ±1.7 kJ/mol)**

| tautomer A | tautomer B | ΔH (A to B) (kJ/mol) | ΔG (A to B) (kJ/mol) |
| --- | --- | --- | --- |
| C=CC(O)=CC1CCC1 | C=CC(=O)CC1CCC1 | -36 | -36 |
| C=CC(O)=CCC(=O)O | C=CC(=O)CCC(=O)O | -38 | -40 |
| CC=C(O)C=CC(=O)O | C=CC(=O)CCC(=O)O | -18 | -19 |
| C=CC(=O)CC=C(O)O | C=CC(=O)CCC(=O)O | -93 | -96 |
| CCC(=O)C=CC(=O)O | C=CC(=O)CCC(=O)O | 0 | 2 |
| C=CC(O)=CCC(=C)O | C=CC(=O)CCC(C)=O | -84 | -88 |
| C=C(O)C=CC(O)=CC | C=CC(=O)CCC(C)=O | -69 | -68 |
| C=CC(=O)CCC(=C)O | C=CC(=O)CCC(C)=O | -49 | -53 |
| C=CC(=O)CC=C(C)O | C=CC(=O)CCC(C)=O | -39 | -43 |
| C=CC(O)=CCCl | C=CC(=O)CCCl | -33 | -35 |
| C=CC(O)=CCl | C=CC(=O)CCl | -16 | -20 |
| C=CC(O)=COC(=C)O | C=CC(=O)COC(C)=O | -133 | -135 |
| C=CC(=O)COC(=C)O | C=CC(=O)COC(C)=O | -110 | -111 |
| C=CC(O)=COC(C)=O | C=CC(=O)COC(C)=O | -25 | -25 |